Bond lengths and angles of CS(=O)(=O)[C@@H]1C[C@@H]2O[C@](Br)(C#CCl)C[C@@H]2[C@H](/C=N/O)O1, calculated (gas phase, atoms numbered as in the SMILES, hydrogens last):

| bond | length (Å) |
| --- | --- |
| C1-S2 | 1.762 |
| S2=O3 | 1.434 |
| S2=O4 | 1.431 |
| S2-C5 | 1.800 |
| C5-C6 | 1.516 |
| C6-C7 | 1.526 |
| C7-O8 | 1.440 |
| O8-C9 | 1.388 |
| C9-Br10 | 2.017 |
| C9-C11 | 1.448 |
| C11#C12 | 1.204 |
| C12-Cl13 | 1.632 |
| C9-C14 | 1.526 |
| C14-C15 | 1.524 |
| C15-C16 | 1.526 |
| C16-C17 | 1.491 |
| C17=N18 | 1.272 |
| N18-O19 | 1.393 |
| C16-O20 | 1.426 |
| O20-C5 | 1.407 |
| C15-C7 | 1.531 |

| angle | value (degrees) |
| --- | --- |
| C1-S2-O3 | 109.2 |
| C1-S2-O4 | 108.5 |
| C1-S2-C5 | 103.3 |
| O3-S2-O4 | 120.4 |
| O3-S2-C5 | 105.9 |
| O4-S2-C5 | 108.3 |
| S2-C5-C6 | 109.0 |
| S2-C5-O20 | 107.0 |
| C6-C5-O20 | 111.4 |
| C5-C6-C7 | 110.0 |
| C6-C7-O8 | 107.9 |
| C6-C7-C15 | 112.9 |
| O8-C7-C15 | 105.2 |
| C7-O8-C9 | 110.2 |